Tautomers, computed (gas phase, 298.15 K, from a machine-learned potential, ±2 kJ/mol)

tautomer A: tautomer B, ΔH (A to B) (kJ/mol), ΔG (A to B) (kJ/mol)
C=C(C)C(CC(=O)OC)OC(C)=O: C=C(O)OC(C=C(O)OC)C(=C)C, 218, 222
C=C(C)C(CC(=O)OC)OC(C)=O: C=C(O)OC(CC(=O)OC)C(=C)C, 110, 113
C=C(C)C(CC(=O)OC)OC(C)=O: C=C(C)C(C=C(O)OC)OC(C)=O, 88, 92